Bond dissociation enthalpies of C=CCCc1cccc(CC(C)=O)c1, computed (isolated molecules, 298.15 K, ±2 kJ/mol)

bond,radicals formed,bond dissociation enthalpy (kJ/mol)
C-C,vinyl radical ([CH]=C) + [CH2]Cc1cccc(CC(C)=O)c1,422
C-C,allyl radical ([CH2]C=C) + [CH2]c1cccc(CC(C)=O)c1,263
C-C,[CH2]CC=C + CC(=O)Cc1c[c]ccc1,432
C-C,C=CCCc1c[c]ccc1 + [CH2]C(C)=O,406
C-C,[CH2]c1cccc(CCC=C)c1 + acetyl radical (C[C]=O),299
C-C,C=CCCc1cccc(C[C]=O)c1 + methyl radical ([CH3]),356
C-H,[CH]=CCCc1cccc(CC(C)=O)c1 + hydrogen atom ([H]),466
C-H,C=[C]CCc1cccc(CC(C)=O)c1 + hydrogen atom ([H]),451
C-H,C=C[CH]Cc1cccc(CC(C)=O)c1 + hydrogen atom ([H]),360
C-H,C=CC[CH]c1cccc(CC(C)=O)c1 + hydrogen atom ([H]),369
C-H,C=CCCc1[c]ccc(CC(C)=O)c1 + hydrogen atom ([H]),470
C-H,C=CCCc1c[c]cc(CC(C)=O)c1 + hydrogen atom ([H]),470
C-H,C=CCCc1cc[c]c(CC(C)=O)c1 + hydrogen atom ([H]),472
C-H,C=CCCc1cccc([CH]C(C)=O)c1 + hydrogen atom ([H]),351
C-H,[CH2]C(=O)Cc1cccc(CCC=C)c1 + hydrogen atom ([H]),403
C-H,C=CCCc1[c]c(CC(C)=O)ccc1 + hydrogen atom ([H]),472